## Calculated conformers (gas phase, atoms numbered as in the SMILES, hydrogens last, ±0.4 kJ/mol)

### CCc1cc(C(C)C)cc([C@@H](O)CO)c1

conformer: shape | energy above the lowest (kJ/mol)
1: C1-C2-C3-C4 87°; C4-C5-C6-C7 116°; C9-C10-C11-O12 143°; C10-C11-O12-H31 -62°; C10-C11-C13-O14 178° | 0.00
2: C1-C2-C3-C4 -92°; C4-C5-C6-C7 -65°; C9-C10-C11-O12 -14°; C10-C11-O12-H31 86°; C10-C11-C13-O14 -67°; hydrogen bond O12-H···O14 2.24 Å | 2.54
3: C1-C2-C3-C4 8°; C4-C5-C6-C7 120°; C9-C10-C11-O12 -38°; C10-C11-O12-H31 -62°; C10-C11-C13-O14 178° | 3.55
4: C1-C2-C3-C4 5°; C4-C5-C6-C7 63°; C9-C10-C11-O12 -33°; C10-C11-O12-H31 167°; C10-C11-C13-O14 -178°; hydrogen bond O12-H···O14 2.21 Å | 6.97

### CCc1cc(C(C)C)cc(C)c1[N+](=O)[O-]

1: C1-C2-C3-C4 -81°; C4-C5-C6-C7 -65°; C10-C12-N13-O14 121° | 0.00
2: C1-C2-C3-C4 105°; C4-C5-C6-C7 118°; C10-C12-N13-O14 120° | 1.36
3: C1-C2-C3-C4 12°; C4-C5-C6-C7 -62°; C10-C12-N13-O14 -60° | 3.58
4: C1-C2-C3-C4 14°; C4-C5-C6-C7 154°; C10-C12-N13-O14 120° | 5.23

### CCc1cc([C@@H](C=O)CO)c(CSc2ncc(C(C)=O)s2)cc1O

1: C1-C2-C3-C4 -100°; C4-C5-C6-C7 128°; C5-C6-C7-O8 131°; C5-C6-C9-O10 171°; C6-C9-O10-H35 67°; hydrogen bond O10-H···O8 2.15 Å | 0.00
2: C1-C2-C3-C4 0°; C4-C5-C6-C7 -51°; C5-C6-C7-O8 123°; C5-C6-C9-O10 -64°; C6-C9-O10-H35 -68°; hydrogen bond O10-H···O8 2.15 Å | 1.11
3: C1-C2-C3-C4 101°; C4-C5-C6-C7 -43°; C5-C6-C7-O8 127°; C5-C6-C9-O10 175°; C6-C9-O10-H35 67°; hydrogen bond O10-H···O8 2.18 Å | 1.82
4: C1-C2-C3-C4 100°; C4-C5-C6-C7 -44°; C5-C6-C7-O8 126°; C5-C6-C9-O10 -64°; C6-C9-O10-H35 -69°; hydrogen bond O10-H···O8 2.17 Å | 5.57
5: C1-C2-C3-C4 100°; C4-C5-C6-C7 131°; C5-C6-C7-O8 134°; C5-C6-C9-O10 60°; C6-C9-O10-H35 -58° | 14.72

### CCc1cc(C(F)(F)CNC(F)(F)F)c(SC)cc1Cl

1: C1-C2-C3-C4 96°; C4-C5-C6-F7 -19°; C5-C6-C9-N10 -54°; C6-C9-N10-C11 -163°; C9-N10-C11-F12 66° | 0.00
2: C1-C2-C3-C4 96°; C4-C5-C6-F7 125°; C5-C6-C9-N10 61°; C6-C9-N10-C11 -154°; C9-N10-C11-F12 64° | 0.15
3: C1-C2-C3-C4 96°; C4-C5-C6-F7 -29°; C5-C6-C9-N10 55°; C6-C9-N10-C11 178°; C9-N10-C11-F12 61° | 4.05
4: C1-C2-C3-C4 95°; C4-C5-C6-F7 127°; C5-C6-C9-N10 47°; C6-C9-N10-C11 75°; C9-N10-C11-F12 166° | 4.90
5: C1-C2-C3-C4 0°; C4-C5-C6-F7 129°; C5-C6-C9-N10 52°; C6-C9-N10-C11 160°; C9-N10-C11-F12 55° | 5.34

### CCc1cc(C(F)(F)F)cc(C(N)=O)n1

1: C1-C2-C3-C4 104°; C4-C5-C6-F7 145°; C10-C11-C12-N13 180°; C11-C12-N13-H23 -179° | 0.00
2: C1-C2-C3-C4 2°; C4-C5-C6-F7 -30°; C10-C11-C12-N13 -179°; C11-C12-N13-H23 -1° | 2.11

### CCc1cc(C(F)(F)F)ccc1C(=O)N[C@@H]1C[C@@H]1CC

1: C1-C2-C3-C4 -106°; C4-C5-C6-F7 54°; C11-C12-C13-O14 -130°; C12-C13-N15-C16 178°; C13-N15-C16-C17 151° | 0.00
2: C1-C2-C3-C4 103°; C4-C5-C6-F7 -21°; C11-C12-C13-O14 134°; C12-C13-N15-C16 172°; C13-N15-C16-C17 152° | 0.73
3: C1-C2-C3-C4 7°; C4-C5-C6-F7 78°; C11-C12-C13-O14 128°; C12-C13-N15-C16 176°; C13-N15-C16-C17 158° | 2.11
4: C1-C2-C3-C4 106°; C4-C5-C6-F7 96°; C11-C12-C13-O14 132°; C12-C13-N15-C16 -178°; C13-N15-C16-C17 -74° | 2.63
5: C1-C2-C3-C4 77°; C4-C5-C6-F7 -32°; C11-C12-C13-O14 65°; C12-C13-N15-C16 172°; C13-N15-C16-C17 168° | 2.85